A relaxed molecule: computed positions (Å); atoms in the order of the SMILES, hydrogens last

CC#CC[C@](N)(O)NC(C)=O

atom x y z
C1 -1.350 1.373 4.130
C2 -1.149 1.063 2.718
C3 -0.983 0.824 1.547
C4 -0.782 0.483 0.142
C5 0.377 -0.508 -0.061
N6 0.122 -1.714 0.665
O7 1.601 0.048 0.324
N8 0.434 -0.888 -1.473
C9 0.904 -0.070 -2.441
C10 0.828 -0.592 -3.850
O11 1.368 1.039 -2.190
H12 -2.314 1.004 4.474
H13 -1.316 2.448 4.297
H14 -0.572 0.913 4.738
H15 -1.690 0.034 -0.263
H16 -0.556 1.376 -0.442
H17 -0.191 -1.474 1.598
H18 0.993 -2.223 0.757
H19 1.808 0.728 -0.338
H20 0.022 -1.773 -1.710
H21 1.813 -0.509 -4.304
H22 0.489 -1.623 -3.903
H23 0.146 0.041 -4.414